**Binding of pairs of molecules (computed, isolated molecules, best geometry found, against the relaxed molecules far apart, ±0.004 eV)**

pair              interaction energy (eV)  closest contact
O with c1ccccc1   -0.140                   H···C 2.61 Å
CNC with NC(N)=O  -0.401                   N···H 2.01 Å